**Conformers (calculated, gas phase, atoms numbered as in the SMILES, hydrogens last, ±0.4 kJ/mol)**

CN(C)[C@]12CCCN[C@@H]1C[C@H]2NC(=O)c1ccccc1:

conformer: shape | ΔE (kJ/mol)
1: C1-N2-C4-C5 -71°; C10-C11-N12-C13 175°; C11-N12-C13-O14 4°; N12-C13-C15-C16 161°; N2 on C4 axial; C11 on C4 equatorial; C10 on C9 equatorial | 0.0
2: C1-N2-C4-C5 -79°; C10-C11-N12-C13 176°; C11-N12-C13-O14 -2°; N12-C13-C15-C16 25°; N2 on C4 axial; C11 on C4 equatorial; C10 on C9 equatorial | 2.3
3: C1-N2-C4-C5 153°; C10-C11-N12-C13 -75°; C11-N12-C13-O14 -2°; N12-C13-C15-C16 -157°; N2 on C4 axial; C11 on C4 equatorial; C10 on C9 equatorial | 7.1
4: C1-N2-C4-C5 86°; C10-C11-N12-C13 177°; C11-N12-C13-O14 -4°; N12-C13-C15-C16 22°; N2 on C4 axial; C11 on C4 equatorial; C10 on C9 equatorial | 7.3
5: C1-N2-C4-C5 69°; C10-C11-N12-C13 -78°; C11-N12-C13-O14 -1°; N12-C13-C15-C16 23°; N2 on C4 axial; C11 on C4 equatorial; C10 on C9 equatorial | 14.1

CN(C)[C@]12CCCN[C@@H]1C[C@@H]2NC(=O)c1ccccc1:

1: C1-N2-C4-C5 -46°; C10-C11-N12-C13 151°; C11-N12-C13-O14 -8°; N12-C13-C15-C16 -161°; N2 on C4 axial; C11 on C4 equatorial; C10 on C9 equatorial | 0.0
2: C1-N2-C4-C5 -44°; C10-C11-N12-C13 116°; C11-N12-C13-O14 1°; N12-C13-C15-C16 160°; N2 on C4 axial; C11 on C4 equatorial; C10 on C9 equatorial | 0.7
3: C1-N2-C4-C5 87°; C10-C11-N12-C13 145°; C11-N12-C13-O14 -9°; N12-C13-C15-C16 -20°; N2 on C4 axial; C11 on C4 equatorial; C10 on C9 equatorial | 1.1
4: C1-N2-C4-C5 150°; C10-C11-N12-C13 174°; C11-N12-C13-O14 -4°; N12-C13-C15-C16 -158°; N2 on C4 axial; C11 on C4 equatorial; C10 on C9 equatorial | 5.3

O/N=C/c1cn[nH]c1:

1: H9-O1-N2-C3 -180°; N2-C3-C4-C5 -179° | 0.0
2: H9-O1-N2-C3 -180°; N2-C3-C4-C5 0° | 0.0

O/N=C\c1cn[nH]c1:

1: H9-O1-N2-C3 180°; N2-C3-C4-C5 180° | 0.0
2: H9-O1-N2-C3 -180°; N2-C3-C4-C5 0° | 4.5

C[C@H]1CNC[C@H](/C=C/c2nc(NO)cc3c2OCCC3)C1:

1: C5-C6-C7-C8 -120°; C7-C8-C9-N10 -2°; N10-C11-N12-O13 -149°; C11-N12-O13-H35 -126°; C1 on C2 axial; C7 on C6 equatorial | 0.0
2: C5-C6-C7-C8 118°; C7-C8-C9-N10 -3°; N10-C11-N12-O13 -12°; C11-N12-O13-H35 4°; C1 on C2 axial; C7 on C6 equatorial; hydrogen bond O13-H···N10 1.88 Å | 3.2
3: C5-C6-C7-C8 116°; C7-C8-C9-N10 -177°; N10-C11-N12-O13 149°; C11-N12-O13-H35 126°; C1 on C2 axial; C7 on C6 equatorial | 3.2
4: C5-C6-C7-C8 -121°; C7-C8-C9-N10 -176°; N10-C11-N12-O13 -149°; C11-N12-O13-H35 -126°; C1 on C2 axial; C7 on C6 equatorial | 6.5

C[C@H]1CNC[C@H](/C=C\c2nc(NO)cc3c2OCCC3)C1:

1: C5-C6-C7-C8 154°; C7-C8-C9-N10 8°; N10-C11-N12-O13 -149°; C11-N12-O13-H35 -126°; C1 on C2 equatorial; C7 on C6 axial | 0.0
2: C5-C6-C7-C8 120°; C7-C8-C9-N10 131°; N10-C11-N12-O13 149°; C11-N12-O13-H35 126°; C1 on C2 axial; C7 on C6 equatorial | 0.4
3: C5-C6-C7-C8 91°; C7-C8-C9-N10 -18°; N10-C11-N12-O13 -10°; C11-N12-O13-H35 1°; C1 on C2 equatorial; C7 on C6 axial; hydrogen bond O13-H···N10 1.89 Å | 4.5
4: C5-C6-C7-C8 -152°; C7-C8-C9-N10 -64°; N10-C11-N12-O13 151°; C11-N12-O13-H35 126°; C1 on C2 equatorial; C7 on C6 axial | 10.2
5: C5-C6-C7-C8 94°; C7-C8-C9-N10 -23°; N10-C11-N12-O13 152°; C11-N12-O13-H35 126° | 19.2